**Computed vibrations (gas phase, harmonic)**

**CN(C)CNc1nnc(/C=N/OC(F)(F)F)s1, C7H10F3N5OS**

Harmonic vibrations (cm^-1): 23, 35, 41, 55, 59, 76, 97, 162, 184, 212, 235, 237, 252, 271, 295, 346, 386, 402, 412, 431, 459, 492, 515, 572, 603, 628, 644, 650, 655, 673, 712, 744, 822, 874, 919, 967, 1009, 1028, 1072, 1072, 1100, 1126, 1152, 1195, 1245, 1246, 1255, 1266, 1296, 1302, 1324, 1357, 1362, 1408, 1430, 1443, 1474, 1494, 1500, 1501, 1511, 1519, 1521, 1570, 1666, 2955, 2957, 2964, 3027, 3084, 3094, 3132, 3144, 3167, 3608
Zero-point energy: 506.7 kJ/mol
Entropy at 298.15 K (vibrations below 60 cm^-1 counted as 60): 559.0 J/(mol K)
Rotational constants (GHz): 0.772, 0.177, 0.152

**CN(C)COC(=O)[C@@H]1C(Cl)(Cl)CC[C@@]1(N)S(=O)(=O)c1cnccn1, C13H18Cl2N4O4S**

Harmonic vibrations (cm^-1): 21, 30, 34, 51, 62, 73, 85, 97, 129, 130, 149, 164, 184, 203, 217, 228, 236, 242, 255, 270, 290, 293, 308, 322, 324, 356, 380, 394, 397, 404, 432, 457, 471, 474, 499, 531, 568, 602, 607, 624, 642, 666, 722, 765, 780, 786, 812, 830, 841, 860, 870, 889, 910, 957, 972, 1002, 1004, 1032, 1033, 1058, 1061, 1066, 1079, 1086, 1111, 1124, 1128, 1144, 1183, 1192, 1196, 1205, 1226, 1226, 1252, 1254, 1277, 1305, 1316, 1326, 1348, 1354, 1362, 1371, 1373, 1379, 1419, 1424, 1449, 1470, 1487, 1488, 1490, 1498, 1501, 1510, 1517, 1534, 1575, 1611, 1641, 1760, 2992, 3007, 3038, 3076, 3080, 3088, 3089, 3105, 3126, 3133, 3136, 3147, 3177, 3184, 3200, 3214, 3503, 3601
Zero-point energy: 850.8 kJ/mol
Entropy at 298.15 K (vibrations below 60 cm^-1 counted as 60): 676.3 J/(mol K)
Rotational constants (GHz): 0.281, 0.176, 0.135

**CN(C)COC(=O)[C@@H]1C(Cl)(Cl)CC[C@]1(N)S(=O)(=O)c1cnccn1, C13H18Cl2N4O4S**

Harmonic vibrations (cm^-1): 23, 29, 48, 49, 59, 63, 74, 96, 106, 120, 160, 173, 186, 196, 221, 232, 234, 248, 259, 289, 297, 308, 309, 317, 327, 351, 358, 363, 390, 403, 407, 419, 437, 438, 485, 534, 564, 574, 611, 634, 673, 710, 750, 763, 780, 798, 849, 856, 867, 880, 884, 937, 962, 967, 974, 993, 997, 1026, 1035, 1062, 1064, 1072, 1075, 1085, 1094, 1111, 1128, 1146, 1153, 1184, 1187, 1194, 1200, 1206, 1235, 1242, 1268, 1299, 1322, 1326, 1336, 1344, 1351, 1356, 1371, 1389, 1428, 1440, 1446, 1474, 1480, 1491, 1491, 1497, 1499, 1508, 1515, 1521, 1571, 1613, 1672, 1788, 2954, 2957, 3004, 3082, 3090, 3094, 3103, 3124, 3130, 3136, 3144, 3149, 3164, 3182, 3199, 3211, 3492, 3580
Zero-point energy: 850.1 kJ/mol
Entropy at 298.15 K (vibrations below 60 cm^-1 counted as 60): 681.1 J/(mol K)
Rotational constants (GHz): 0.264, 0.182, 0.145

**CN(C)COC(=O)c1ccc(F)c2ccc(/C=N\O)cc12, C15H15FN2O3**

Harmonic vibrations (cm^-1): 10, 25, 44, 51, 62, 80, 110, 116, 152, 178, 193, 231, 234, 238, 250, 276, 314, 318, 333, 381, 406, 410, 435, 443, 451, 480, 527, 545, 566, 606, 620, 631, 663, 671, 733, 766, 805, 816, 837, 850, 858, 862, 892, 909, 930, 950, 954, 966, 1000, 1026, 1042, 1065, 1077, 1115, 1124, 1142, 1185, 1192, 1198, 1237, 1244, 1266, 1278, 1310, 1346, 1361, 1361, 1363, 1385, 1403, 1419, 1421, 1446, 1471, 1472, 1487, 1489, 1502, 1509, 1513, 1530, 1551, 1619, 1644, 1672, 1691, 1755, 2987, 2992, 3083, 3084, 3086, 3127, 3129, 3148, 3168, 3211, 3215, 3228, 3237, 3268, 3842
Zero-point energy: 741.1 kJ/mol
Entropy at 298.15 K (vibrations below 60 cm^-1 counted as 60): 599.7 J/(mol K)
Rotational constants (GHz): 0.481, 0.157, 0.122

**CN(C)CO[C@@H](S)[C@@H](O)Oc1ccc(Br)cn1, C10H15BrN2O3S**

Harmonic vibrations (cm^-1): 14, 26, 46, 54, 76, 85, 111, 140, 176, 204, 210, 242, 251, 253, 270, 292, 302, 332, 346, 398, 409, 425, 428, 451, 497, 523, 553, 570, 644, 694, 718, 752, 766, 842, 875, 880, 910, 941, 982, 984, 1002, 1022, 1041, 1064, 1073, 1098, 1115, 1122, 1131, 1143, 1174, 1202, 1255, 1273, 1300, 1315, 1320, 1323, 1326, 1345, 1354, 1378, 1411, 1424, 1442, 1456, 1474, 1494, 1499, 1505, 1512, 1521, 1523, 1609, 1636, 2700, 2948, 2952, 2980, 3054, 3080, 3087, 3112, 3128, 3139, 3149, 3196, 3206, 3222, 3772
Zero-point energy: 659.6 kJ/mol
Entropy at 298.15 K (vibrations below 60 cm^-1 counted as 60): 579.4 J/(mol K)
Rotational constants (GHz): 0.520, 0.151, 0.139

**CN(C)CO[C@@H]1C[C@@H](F)C[C@@H](Cl)O1, C8H15ClFNO2**

Harmonic vibrations (cm^-1): 29, 46, 57, 106, 119, 143, 195, 239, 244, 294, 318, 322, 352, 385, 401, 409, 451, 506, 542, 585, 618, 661, 798, 831, 879, 914, 921, 943, 984, 1044, 1058, 1070, 1078, 1090, 1101, 1127, 1143, 1154, 1182, 1205, 1222, 1265, 1269, 1289, 1323, 1336, 1348, 1365, 1384, 1395, 1403, 1417, 1430, 1442, 1452, 1462, 1473, 1478, 1494, 1501, 1511, 1521, 1525, 2946, 2949, 2986, 3048, 3061, 3072, 3079, 3080, 3084, 3089, 3126, 3127, 3129, 3137, 3140
Zero-point energy: 621.5 kJ/mol
Entropy at 298.15 K (vibrations below 60 cm^-1 counted as 60): 484.0 J/(mol K)
Rotational constants (GHz): 1.051, 0.443, 0.389